Reaction enthalpies from bond strengths (calculated, gas phase, 298.15 K, bond dissociation enthalpies in kcal/mol, ±0.5 kcal/mol):

CC(N)(C#N)B(O)O + Br (hydrogen bromide) -> N#CC(N)(CBr)B(O)O + [H][H] (hydrogen); broken C-H in CC(N)(C#N)B(O)O 100.3, Br-H in Br (hydrogen bromide) 87.2; formed C-Br in N#CC(N)(CBr)B(O)O 69.9, H-H in [H][H] (hydrogen) 104.1; ΔH 187.5 - 174.0 = 13.5 kcal/mol